# Calculated geometry and vibrations (isolated molecules, Å, at the energy minimum)

## N#Cc1cccc(-c2ccc(Cl)cc2)c1, C13H8ClN

Frequencies (harmonic, cm-1): 48, 56, 80, 133, 151, 192, 253, 266, 331, 386, 397, 417, 461, 483, 487, 522, 568, 618, 644, 674, 707, 731, 747, 812, 842, 846, 862, 924, 940, 969, 984, 1003, 1015, 1033, 1064, 1115, 1123, 1126, 1190, 1196, 1202, 1284, 1305, 1323, 1331, 1348, 1420, 1461, 1514, 1539, 1611, 1629, 1645, 1653, 2282, 3186, 3188, 3190, 3200, 3203, 3214, 3215, 3217
Zero-point energy: 446 kJ/mol
Entropy at 298.15 K (vibrations below 60 cm^-1 counted as 60): 460.7 J/(mol K)
Rotational constants (GHz): 1.543, 0.223, 0.199

23
N#Cc1cccc(-c2ccc(Cl)cc2)c1 C13H8ClN
H -2.30 -0.78 0.62
H 1.14 1.74 0.97
C -0.54 2.29 2.16
H -0.06 3.15 2.60
C 2.54 -0.06 -3.20
C -1.80 0.07 1.06
C 1.71 -0.68 -2.21
C 0.22 -0.46 -0.31
C 1.56 -2.06 -2.20
C 1.04 0.12 -1.28
H 1.15 1.19 -1.32
C -1.84 1.96 2.52
C 0.74 -2.65 -1.24
C -2.48 0.85 1.98
Cl -2.68 2.95 3.67
C -0.49 0.37 0.67
H -3.49 0.62 2.27
C 0.12 1.50 1.23
N 3.21 0.45 -4.00
H 2.08 -2.67 -2.93
C 0.08 -1.86 -0.31
H -0.54 -2.32 0.45
H 0.63 -3.72 -1.21

## N#Cc1cccc(C(N)=O)c1, C8H6N2O

Frequencies (harmonic, cm-1): 54, 118, 128, 168, 228, 362, 374, 383, 404, 448, 492, 536, 566, 588, 634, 696, 716, 762, 833, 884, 925, 960, 1014, 1016, 1091, 1115, 1141, 1187, 1226, 1309, 1345, 1391, 1454, 1520, 1628, 1632, 1652, 1764, 2282, 3200, 3202, 3213, 3221, 3600, 3732
Zero-point energy: 330 kJ/mol
Entropy at 298.15 K (vibrations below 60 cm^-1 counted as 60): 400.1 J/(mol K)
Rotational constants (GHz): 2.183, 0.733, 0.555

17
N#Cc1cccc(C(N)=O)c1 C8H6N2O
H -2.07 -0.71 2.35
N 3.53 -0.06 2.13
C 0.04 -0.43 2.15
C -1.26 -0.51 1.67
N 0.09 0.81 -2.77
C -0.83 0.15 -2.01
C -0.47 -0.04 -0.57
C 0.83 0.02 -0.10
H 0.26 -0.58 3.20
C 2.44 -0.12 1.74
O -1.86 -0.28 -2.47
H 0.78 1.40 -2.34
C 1.09 -0.18 1.26
H -0.19 1.04 -3.71
C -1.52 -0.32 0.32
H -2.52 -0.38 -0.08
H 1.66 0.19 -0.77

## N#Cc1cccc(C=O)c1, C8H5NO

Frequencies (harmonic, cm-1): 89, 128, 157, 228, 229, 387, 416, 439, 462, 550, 582, 668, 695, 769, 817, 916, 917, 957, 1012, 1015, 1024, 1107, 1168, 1185, 1266, 1313, 1345, 1408, 1466, 1520, 1630, 1653, 1762, 2284, 2944, 3189, 3200, 3210, 3219
Zero-point energy: 283 kJ/mol
Entropy at 298.15 K (vibrations below 60 cm^-1 counted as 60): 375.4 J/(mol K)
Rotational constants (GHz): 3.148, 0.837, 0.661

15
N#Cc1cccc(C=O)c1 C8H5NO
C -0.22 0.50 0.93
C 1.43 0.29 -2.40
C 0.64 -0.05 -1.25
H 0.03 -1.94 -2.05
C -0.30 1.44 2.07
H -1.34 -2.53 -0.08
C -0.05 -1.26 -1.22
C 0.55 0.84 -0.18
C -0.82 -1.59 -0.10
H 1.09 1.78 -0.21
H -1.50 -0.95 1.84
C -0.90 -0.71 0.97
H 0.27 2.38 1.95
N 2.07 0.57 -3.33
O -0.95 1.24 3.07

## N#Cc1cccc(CCl)c1, C8H6ClN

Frequencies (harmonic, cm-1): 21, 99, 140, 149, 271, 325, 383, 460, 463, 546, 559, 618, 699, 728, 746, 819, 907, 921, 941, 953, 1003, 1018, 1113, 1173, 1175, 1192, 1270, 1304, 1319, 1346, 1470, 1498, 1522, 1634, 1655, 2283, 3099, 3163, 3184, 3194, 3204, 3218
Zero-point energy: 310 kJ/mol
Entropy at 298.15 K (vibrations below 60 cm^-1 counted as 60): 392.6 J/(mol K)
Rotational constants (GHz): 2.113, 0.650, 0.530

16
N#Cc1cccc(CCl)c1 C8H6ClN
H -0.72 1.36 -1.33
C 0.59 -1.27 0.34
C -1.31 2.41 1.04
C -0.27 0.36 1.88
N -1.84 3.42 1.23
Cl 2.07 -0.33 -2.71
H 1.09 -2.22 0.16
H 0.66 -1.47 2.48
H 0.51 -2.02 -2.21
C 0.48 -0.93 -2.14
H -0.27 -0.55 -2.83
C -0.42 0.73 -0.51
C 0.36 -0.85 1.65
C -0.66 1.15 0.80
C 0.21 -0.48 -0.74
H -0.46 0.70 2.89